Conformers (computed, gas phase, atoms numbered as in the SMILES, hydrogens last, machine-learned potential, ±0.1 kcal/mol):

C[S@](=O)/C=C/CCl:

conformer	shape	ΔE (kcal/mol)
1	C1-S2-C4-C5 118°; C4-C5-C6-Cl7 2°	0.00
2	C1-S2-C4-C5 119°; C4-C5-C6-Cl7 -118°	0.86
3	C1-S2-C4-C5 -119°; C4-C5-C6-Cl7 -117°	2.16
4	C1-S2-C4-C5 -118°; C4-C5-C6-Cl7 123°	2.61

C[S@](=O)/C=C\CCl:

conformer	shape	ΔE (kcal/mol)
1	C1-S2-C4-C5 124°; C4-C5-C6-Cl7 127°	0.00
2	C1-S2-C4-C5 111°; C4-C5-C6-Cl7 -112°	0.05
3	C1-S2-C4-C5 -102°; C4-C5-C6-Cl7 96°	0.09
4	C1-S2-C4-C5 -115°; C4-C5-C6-Cl7 -127°	0.74

CC(C)c1cc(Cl)nc(O)n1:

conformer	shape	ΔE (kcal/mol)
1	C1-C2-C4-C5 118°; N8-C9-O10-H20 0°	0.00
2	C1-C2-C4-C5 -119°; N8-C9-O10-H20 180°	0.18
3	C1-C2-C4-C5 -62°; N8-C9-O10-H20 0°	0.95
4	C1-C2-C4-C5 -62°; N8-C9-O10-H20 -180°	0.98

[SiH3]/C=C/c1cccc(C2CCC2)c1:

conformer	shape	ΔE (kcal/mol)
1	C2-C3-C4-C5 178°; C7-C8-C9-C10 -55°	0.00
2	C2-C3-C4-C5 -174°; C7-C8-C9-C10 131°	0.06
3	C2-C3-C4-C5 -176°; C7-C8-C9-C10 45°	0.09
4	C2-C3-C4-C5 4°; C7-C8-C9-C10 -141°	0.14

CS[C@H](O)/C=C/C(=O)CO:

conformer	shape	ΔE (kcal/mol)
1	C1-S2-C3-O4 66°; S2-C3-O4-H15 48°; S2-C3-C5-C6 118°; C5-C6-C7-O8 3°; C6-C7-C9-O10 180°; hydrogen bond O10-H···O8 2.02 Å	0.00
2	C1-S2-C3-O4 -66°; S2-C3-O4-H15 -47°; S2-C3-C5-C6 124°; C5-C6-C7-O8 -1°; C6-C7-C9-O10 180°; hydrogen bond O10-H···O8 2.02 Å	1.18
3	C1-S2-C3-O4 64°; S2-C3-O4-H15 49°; S2-C3-C5-C6 -101°; C5-C6-C7-O8 -3°; C6-C7-C9-O10 -180°; hydrogen bond O10-H···O8 2.02 Å	2.24
4	C1-S2-C3-O4 63°; S2-C3-O4-H15 51°; S2-C3-C5-C6 -30°; C5-C6-C7-O8 180°; C6-C7-C9-O10 -180°; hydrogen bond O10-H···O8 1.99 Å	2.36
5	C1-S2-C3-O4 -63°; S2-C3-O4-H15 -48°; S2-C3-C5-C6 -114°; C5-C6-C7-O8 -179°; C6-C7-C9-O10 180°; hydrogen bond O10-H···O8 1.99 Å	2.72

CS[C@H](O)/C=C\C(=O)CO:

conformer	shape	ΔE (kcal/mol)
1	C1-S2-C3-O4 -63°; S2-C3-O4-H15 -68°; S2-C3-C5-C6 89°; C5-C6-C7-O8 2°; C6-C7-C9-O10 179°; hydrogen bond O4-H···O8 1.77 Å; hydrogen bond O10-H···O8 2.02 Å	0.00
2	C1-S2-C3-O4 62°; S2-C3-O4-H15 53°; S2-C3-C5-C6 -86°; C5-C6-C7-O8 4°; C6-C7-C9-O10 179°; hydrogen bond O10-H···O8 2.01 Å	1.44
3	C1-S2-C3-O4 -169°; S2-C3-O4-H15 59°; S2-C3-C5-C6 -103°; C5-C6-C7-O8 10°; C6-C7-C9-O10 180°; hydrogen bond O10-H···O8 2.01 Å	1.55
4	C1-S2-C3-O4 -70°; S2-C3-O4-H15 -42°; S2-C3-C5-C6 -91°; C5-C6-C7-O8 5°; C6-C7-C9-O10 -180°; hydrogen bond O10-H···O8 2.01 Å	1.80
5	C1-S2-C3-O4 -64°; S2-C3-O4-H15 165°; S2-C3-C5-C6 -169°; C5-C6-C7-O8 -14°; C6-C7-C9-O10 -179°; hydrogen bond O4-H···O8 2.01 Å; hydrogen bond O10-H···O8 2.03 Å	1.98